Isomers, calculated (gas phase, 298.15 K):

C14H24N2O2 (±1.2 kJ/mol):

isomer,ΔH relative to the lowest isomer listed (kJ/mol)
C#C[C@]1(C)CNCC[C@@H]1[C@@H](CNC(C)=O)COC,0
C#C[C@]1(C)CNCC[C@@H]1[C@H](CNC(C)=O)COC,3
C#C[C@]1(C)CNCC[C@H]1[C@@H](CNC(C)=O)COC,11
C#C[C@]1(C)CNCC[C@H]1[C@H](CNC(C)=O)COC,12

C9H12O (±0.8 kJ/mol):

isomer,ΔH relative to the lowest isomer listed (kJ/mol)
C=CO[C@H](C)/C=C\C#CC,0
C=CO[C@H](C)/C=C/C#CC,6

C6H10N2O3 (±0.9 kJ/mol):

isomer,ΔH relative to the lowest isomer listed (kJ/mol)
CC(=O)N[C@H]1N[C@H]1CC(=O)O,0
CC(=O)N[C@H]1N[C@@H]1CC(=O)O,5

C11H13NO (±1 kJ/mol):

isomer,ΔH relative to the lowest isomer listed (kJ/mol)
OC/C=C/C=N/Cc1ccccc1,0
OC/C=C\C=N\Cc1ccccc1,0
OC/C=C/C=N\Cc1ccccc1,13
OC/C=C\C=N/Cc1ccccc1,22

C7H14N2O2 (±2 kJ/mol):

isomer,ΔH relative to the lowest isomer listed (kJ/mol)
CC(=O)NC(C)(C)CC(N)=O,0
CC(=O)NC[C@H](C)CC(N)=O,7
CN(C)/C(O)=C/C(=O)CCN,151
CN(C)[C@H]1CC(=O)N(CO)C1,152
C=C[C@H](CN)OC(=O)CCN,186
CC(C)(C)/C(CC(N)=O)=N/O,197
C/N=C(/CNC(C)=O)COC,209
C1C[C@H]2OCNC[C@@H]2OCN1,235
COC(=O)CN[C@H]1C[C@@H]1CN,245
CC(C)N1CC[C@H]([N+](=O)[O-])C1,410
CC(C)[C@H]1CCN([N+](=O)[O-])C1,430
CN(C)[C@H]1CCC[C@@H]1ON=O,432

C15H19F3N4O2 (±1.4 kJ/mol):

isomer,ΔH relative to the lowest isomer listed (kJ/mol)
FC(F)N1[C@H](F)[C@]2(OCc3nccnn3)CCCC[C@]23OCC[C@H]13,0
FC(F)N1[C@H](F)[C@]2(OCc3nccnn3)CCCC[C@@]23OCC[C@@H]13,4
FC(F)N1[C@H](F)[C@]2(OCc3nccnn3)CCCC[C@@]23OCC[C@H]13,65
FC(F)N1[C@H](F)[C@]2(OCc3nccnn3)CCCC[C@]23OCC[C@@H]13,198

C11H9F3OS (±1.1 kJ/mol):

isomer,ΔH relative to the lowest isomer listed (kJ/mol)
FC(F)(F)O[C@@H]1C=C[C@@H](c2cccs2)C=C1,0
FC(F)(F)O[C@@H]1C=C[C@H](c2cccs2)C=C1,0

C7H13NO5S (±1 kJ/mol):

isomer,ΔH relative to the lowest isomer listed (kJ/mol)
CO/C(CS(C)(=O)=O)=N/CCC(=O)O,0
CO/C(CS(C)(=O)=O)=N\CCC(=O)O,11